**Computed enthalpies of isomers of C7H14N2 (gas phase, 298.15 K, ±0.008 eV)**

isomer: ΔH relative to the lowest isomer listed (eV)
NN[C@H]1CC[C@H]2CC[C@H]21: 0.051
NN[C@H]1CC[C@H]2CC[C@@H]21: 0.882
NN[C@H]1CC[C@@H]2CC[C@@H]21: 0.000
NN[C@H]1CC[C@@H]2CC[C@H]21: 0.878